Computed reaction enthalpies from bond strengths (gas phase, 298.15 K, bond dissociation enthalpies in kcal/mol, from a machine-learned potential, ±0.4 kcal/mol)

CCSCC#N + OO → CO + N#CCSCO
Broken: C-C in CCSCC#N 84.2, O-O in OO 50.1
Formed: C-O in CO 91.8, C-O in N#CCSCO 89.6
ΔH = 134.3 - 181.4 = -47.1 kcal/mol

CCSCCl + BrBr → ClCSCBr + CBr
Broken: C-C in CCSCCl 83.9, Br-Br in BrBr 46.0
Formed: C-Br in ClCSCBr 63.8, C-Br in CBr 70.2
ΔH = 129.9 - 134.0 = -4.1 kcal/mol

CCSCN + [H][H] → CC + NCS
Broken: C-S in CCSCN 73.0, H-H in [H][H] 104.1
Formed: C-H in CC 101.0, S-H in NCS 87.2
ΔH = 177.1 - 188.2 = -11.1 kcal/mol